Enthalpies of homolysis (calculated, gas phase, 298.15 K, ±2 kJ/mol)

CC(=O)Oc1ccc(OC(C)=O)s1

bond: radicals formed, enthalpy of homolysis (kJ/mol)
C-O: C[C]=O (acetyl radical) + CC(=O)Oc1ccc([O])s1, 245
C-C: [CH3] (methyl radical) + CC(=O)Oc1ccc(O[C]=O)s1, 398
C-H: [CH2]C(=O)Oc1ccc(OC(C)=O)s1 + [H] (hydrogen atom), 410
C-O: CC([O])=O + CC(=O)Oc1cc[c]s1, 421
C-H: CC(=O)Oc1[c]cc(OC(C)=O)s1 + [H] (hydrogen atom), 486

C#CCC(C=C)OC(C)=O

C-C: C#C[CH2] + C=C[CH]OC(C)=O, 264
C-O: C#CC[CH]C=C + CC([O])=O, 316
C-H: C#CC[C](C=C)OC(C)=O + [H] (hydrogen atom), 359
C-H: C#C[CH]C(C=C)OC(C)=O + [H] (hydrogen atom), 379
C-C: C#CCC(C=C)O[C]=O + [CH3] (methyl radical), 395
C-H: C#CCC(C=C)OC([CH2])=O + [H] (hydrogen atom), 413
C-C: C#CC[CH]OC(C)=O + [CH]=C (vinyl radical), 419
C-O: C#CCC([O])C=C + C[C]=O (acetyl radical), 421
C-H: C#CCC([C]=C)OC(C)=O + [H] (hydrogen atom), 461
C-H: [CH]=CC(CC#C)OC(C)=O + [H] (hydrogen atom), 466
C-C: [C]#C + [CH2]C(C=C)OC(C)=O, 527
C-H: [C]#CCC(C=C)OC(C)=O + [H] (hydrogen atom), 558

COC1CCCC1C=O

C-C: COC1[CH]CCC1 + [CH]=O (formyl radical), 341
C-O: [CH3] (methyl radical) + [O]C1CCCC1C=O, 348
C-O: C[O] (methoxy radical) + O=CC1[CH]CCC1, 352
C-H: COC1CCC[C]1C=O + [H] (hydrogen atom), 366
C-H: COC1CCCC1[C]=O + [H] (hydrogen atom), 373
C-H: CO[C]1CCCC1C=O + [H] (hydrogen atom), 388
C-H: [CH2]OC1CCCC1C=O + [H] (hydrogen atom), 400
C-H: COC1C[CH]CC1C=O + [H] (hydrogen atom), 406
C-H: COC1CC[CH]C1C=O + [H] (hydrogen atom), 407
C-H: COC1[CH]CCC1C=O + [H] (hydrogen atom), 411

CS(=O)(=O)Oc1ccc(C2CC2)cc1

O-S: C[S](=O)=O + [O]c1ccc(C2CC2)cc1, 238
C-S: [CH3] (methyl radical) + O=[S](=O)Oc1ccc(C2CC2)cc1, 328
C-H: CS(=O)(=O)Oc1ccc([C]2CC2)cc1 + [H] (hydrogen atom), 409
C-O: CS([O])(=O)=O + [c]1ccc(C2CC2)cc1, 422
C-H: [CH2]S(=O)(=O)Oc1ccc(C2CC2)cc1 + [H] (hydrogen atom), 438
C-H: CS(=O)(=O)Oc1ccc(C2[CH]C2)cc1 + [H] (hydrogen atom), 453
C-H: CS(=O)(=O)Oc1c[c]c(C2CC2)cc1 + [H] (hydrogen atom), 471
C-C: CS(=O)(=O)Oc1cc[c]cc1 + [CH]1CC1, 475
C-H: CS(=O)(=O)Oc1[c]cc(C2CC2)cc1 + [H] (hydrogen atom), 482

C=CCCC(CC)CO

C-C: [CH2]C=C (allyl radical) + [CH2]C(CC)CO, 306
C-C: C=CCC[CH]CC + [CH2]O, 351
C-H: C=C[CH]CC(CC)CO + [H] (hydrogen atom), 354
C-C: C=CCC[CH]CO + [CH2]C (ethyl radical), 362
C-C: [CH2]CC=C + CC[CH]CO, 366
C-C: [CH2]C(CO)CCC=C + [CH3] (methyl radical), 369
C-O: [CH2]C(CC)CCC=C + [OH] (hydroxyl radical), 391
C-H: C=CCCC([CH]O)CC + [H] (hydrogen atom), 396
C-H: C=CCC[C](CC)CO + [H] (hydrogen atom), 406
C-H: C=CCCC([CH]C)CO + [H] (hydrogen atom), 407
C-H: C=CC[CH]C(CC)CO + [H] (hydrogen atom), 408
C-C: [CH]=C (vinyl radical) + [CH2]CC(CC)CO, 417
C-H: [CH2]CC(CO)CCC=C + [H] (hydrogen atom), 421
O-H: C=CCCC(CC)C[O] + [H] (hydrogen atom), 436
C-H: C=[C]CCC(CC)CO + [H] (hydrogen atom), 451
C-H: [CH]=CCCC(CC)CO + [H] (hydrogen atom), 464

CC(=O)NC1CCCC1N(C)C

C-N: C[N]C1CCCC1NC(C)=O + [CH3] (methyl radical), 327
C-N: CC(=O)NC1[CH]CCC1 + C[N]C, 332
C-C: [CH3] (methyl radical) + CN(C)C1CCCC1N[C]=O, 368
C-H: CC(=O)NC1CCC[C]1N(C)C + [H] (hydrogen atom), 380
C-H: CC(=O)N[C]1CCCC1N(C)C + [H] (hydrogen atom), 385
C-H: [CH2]N(C)C1CCCC1NC(C)=O + [H] (hydrogen atom), 394
C-H: CC(=O)NC1C[CH]CC1N(C)C + [H] (hydrogen atom), 404
C-N: CC([NH])=O + CN(C)C1[CH]CCC1, 406
C-H: CC(=O)NC1CC[CH]C1N(C)C + [H] (hydrogen atom), 408
C-H: CC(=O)NC1[CH]CCC1N(C)C + [H] (hydrogen atom), 410
C-H: [CH2]C(=O)NC1CCCC1N(C)C + [H] (hydrogen atom), 411
C-N: C[C]=O (acetyl radical) + CN(C)C1CCCC1[NH], 412
N-H: CC(=O)[N]C1CCCC1N(C)C + [H] (hydrogen atom), 452